Acidities (calculated, isolated molecules, 298.15 K, ±3 kJ/mol)

**O=S(=O)(NCC(F)(F)F)c1ccccc1**

ion formed: atom; deprotonation enthalpy (kJ/mol)
- O=S(=O)([N-]CC(F)(F)F)c1ccccc1: N; 1393.3

**O=S(=O)(NCC1CC1)c1cccc(Br)c1**

- O=S(=O)([N-]CC1CC1)c1cccc(Br)c1: N; 1415.8

**O=S(=O)(NCC1CC1)c1cccc(C2CC2)c1**

- O=S(=O)([N-]CC1CC1)c1cccc(C2CC2)c1: N; 1434.5

**O=S(=O)(NCC1CC1)c1cccc(CO)c1**

- O=S(=O)([N-]CC1CC1)c1cccc(CO)c1: N; 1423.3
- O=S(=O)(NCC1CC1)c1cccc(C[O-])c1: O; 1483.2